Calculated bond strengths (isolated molecules, 298.15 K, ±0.5 kcal/mol)

COC(=O)C=NOC(=O)CCCO

bond,radicals formed,bond dissociation enthalpy (kcal/mol)
C-H,COC(=O)[C]=NOC(=O)CCCO + hydrogen atom ([H]),105.2
O-H,COC(=O)C=NOC(=O)CCC[O] + hydrogen atom ([H]),104.2
C-H,[CH2]OC(=O)C=NOC(=O)CCCO + hydrogen atom ([H]),99.7
C-O,methoxy radical (C[O]) + O=[C]C=NOC(=O)CCCO,99.6
C-H,COC(=O)C=NOC(=O)C[CH]CO + hydrogen atom ([H]),98.8
C-H,COC(=O)C=NOC(=O)CC[CH]O + hydrogen atom ([H]),95.3
C-O,[CH2]CCC(=O)ON=CC(=O)OC + hydroxyl radical ([OH]),94.6
C-C,CO[C]=O + [CH]=NOC(=O)CCCO,94.1
C-H,COC(=O)C=NOC(=O)[CH]CCO + hydrogen atom ([H]),93.3
C-C,COC(=O)C=NO[C]=O + [CH2]CCO,92.9
C-O,methyl radical ([CH3]) + [O]C(=O)C=NOC(=O)CCCO,89.1
C-C,[CH2]CC(=O)ON=CC(=O)OC + [CH2]O,86.8
C-C,[CH2]C(=O)ON=CC(=O)OC + [CH2]CO,86.7
C-O,COC(=O)C=N[O] + O=[C]CCCO,68.9
N-O,COC(=O)C=[N] + [O]C(=O)CCCO,50.3

O=C(NCF)OCCO

bond,radicals formed,bond dissociation enthalpy (kcal/mol)
N-H,O=C([N]CF)OCCO + hydrogen atom ([H]),110.9
C-F,[CH2]NC(=O)OCCO + fluorine atom ([F]),109.1
O-H,[O]CCOC(=O)NCF + hydrogen atom ([H]),106.8
C-N,[NH]C(=O)OCCO + [CH2]F,101.5
C-N,O=[C]OCCO + [NH]CF,100.9
C-H,O=C(NCF)O[CH]CO + hydrogen atom ([H]),100.2
C-O,O=[C]NCF + [O]CCO,100.0
C-H,O=C(N[CH]F)OCCO + hydrogen atom ([H]),98.9
C-O,[CH2]COC(=O)NCF + hydroxyl radical ([OH]),96.0
C-O,[O]C(=O)NCF + [CH2]CO,91.0
C-H,O=C(NCF)OC[CH]O + hydrogen atom ([H]),90.2
C-C,[CH2]OC(=O)NCF + [CH2]O,86.9

C=CN(CCO)C(=O)O

bond,radicals formed,bond dissociation enthalpy (kcal/mol)
C-H,[CH]=CN(CCO)C(=O)O + hydrogen atom ([H]),112.4
C-H,C=[C]N(CCO)C(=O)O + hydrogen atom ([H]),110.5
O-H,C=CN(CCO)C([O])=O + hydrogen atom ([H]),109.9
C-O,C=CN([C]=O)CCO + hydroxyl radical ([OH]),109.2
O-H,C=CN(CC[O])C(=O)O + hydrogen atom ([H]),106.6
C-N,vinyl radical ([CH]=C) + O=C(O)[N]CCO,105.9
C-H,C=CN([CH]CO)C(=O)O + hydrogen atom ([H]),98.9
C-O,[CH2]CN(C=C)C(=O)O + hydroxyl radical ([OH]),95.6
C-H,C=CN(C[CH]O)C(=O)O + hydrogen atom ([H]),93.2
C-N,C=C[N]CCO + O=[C]O,85.4
C-C,[CH2]N(C=C)C(=O)O + [CH2]O,83.1
C-N,C=C[N]C(=O)O + [CH2]CO,81.2

CN(C)c1ccns1

bond,radicals formed,bond dissociation enthalpy (kcal/mol)
C-H,CN(C)c1[c]cns1 + hydrogen atom ([H]),116.3
C-H,CN(C)c1c[c]ns1 + hydrogen atom ([H]),109.6
C-N,C[N]C + [c]1ccns1,100.2
C-H,[CH2]N(C)c1ccns1 + hydrogen atom ([H]),91.2
C-N,methyl radical ([CH3]) + C[N]c1ccns1,68.5